# Bonds broken and formed, calculated (isolated molecules, 298.15 K, bond dissociation enthalpies in kJ/mol, ±3 kJ/mol)

OOC1CCCC1c1ccccc1 + Cl -> OOC1CCCC1c1ccccc1Cl + [H][H]
Broken: C-H in OOC1CCCC1c1ccccc1 470.4, Cl-H in Cl 431.1
Formed: C-Cl in OOC1CCCC1c1ccccc1Cl 403.9, H-H in [H][H] 435.4
ΔH = 901.5 - 839.3 = 62.2 kJ/mol

NC(=O)CC=CCCc1ccccc1 + OO -> NC(=O)CC=CO + OCCc1ccccc1
Broken: C-C in NC(=O)CC=CCCc1ccccc1 439.9, O-O in OO 209.5
Formed: C-O in NC(=O)CC=CO 476.5, C-O in OCCc1ccccc1 400.5
ΔH = 649.4 - 877.0 = -227.6 kJ/mol